## Proton affinities of NCNc1cccc(O)c1 (calculated, isolated molecules, 298.15 K, from a machine-learned potential, ±0.5 kcal/mol)

ion formed: atom; proton affinity (kcal/mol)
- NC[NH2+]c1cccc(O)c1: N; 222.7
- [NH3+]CNc1cccc(O)c1: N; 220.2
- NCNc1cccc([OH2+])c1: O; 185.2